Computed reaction thermochemistry (gas phase, 298.15 K, from a machine-learned potential, ±3 kJ/mol):

reaction,reaction enthalpy (kJ/mol),ΔG (kJ/mol)
CC(CCN)N=[N+]=[N-] + [H][H] (hydrogen) = CC(N)CCN + N#N (nitrogen),-315,-321
CC(CCN)N=[N+]=[N-] + ClCl (chlorine) = CC(N=[N+]=[N-])C(Cl)CN + Cl (hydrogen chloride),-130,-126
CC(CCN)N=[N+]=[N-] + C#C (acetylene) = CC(CCN)n1ccnn1,-281,-226
CC(CCN)N=[N+]=[N-] + C (methane) = CCCN + CCN=[N+]=[N-],28,17
O=C(O)N1CCN(F)CC1 + ClCl (chlorine) = O=C(O)N1CCN(F)C(Cl)C1 + Cl (hydrogen chloride),-128,-124
O=C(O)N1CCN(F)CC1 + CO (methanol) = COC(=O)N1CCN(F)CC1 + O (water),-17,-12
O=C(O)N1CCN(F)CC1 + CN (methylamine) = CNC(=O)N1CCN(F)CC1 + O (water),-11,-7
O=C(O)N1CCN(F)CC1 + ClCl (chlorine) = O=C(O)N1CCN(F)CC1Cl + Cl (hydrogen chloride),-124,-122
OCN1CC1 + ClCl (chlorine) = OC(Cl)N1CC1 + Cl (hydrogen chloride),-144,-141
OCN1CC1 + ClCl (chlorine) = OCN1CC1Cl + Cl (hydrogen chloride),-121,-120
OCN1CC1 = O=CN1CC1 + [H][H] (hydrogen),42,5
NC(CBr)CC(=O)O + ClCl (chlorine) = NC(Cl)(CBr)CC(=O)O + Cl (hydrogen chloride),-138,-134
NC(CBr)CC(=O)O + ClCl (chlorine) = NC(CBr)C(Cl)C(=O)O + Cl (hydrogen chloride),-106,-100
NC(CBr)CC(=O)O + C (methane) = CCC(N)CBr + O=CO (formic acid),43,35
NC(CBr)CC(=O)O + N (ammonia) = NCC(N)CC(=O)O + Br (hydrogen bromide),15,21